**Reaction energies, computed (gas phase, 298.15 K, ±0.7 kcal/mol)**

{"reaction": "CC(C)CC(=O)OCCO + ClCl -> CC(C)CC(=O)OCC(O)Cl + Cl", "type": "chlorination of a saturated carbon", "reaction_enthalpy_kcal_per_mol": -33.9}
{"reaction": "CC(C)CC(=O)OCCO + O -> CC(C)CC(=O)O + OCCO", "type": "hydrolysis of the C(=O)-O bond", "reaction_enthalpy_kcal_per_mol": 3.9}
{"reaction": "CC(C)CC(=O)OCCO + C -> CCC + CCC(=O)OCCO", "type": "exchange of groups with methane", "reaction_enthalpy_kcal_per_mol": 4.5}
{"reaction": "CC(C)CC(=O)OCCO -> C=COC(=O)CC(C)C + O", "type": "loss of water", "reaction_enthalpy_kcal_per_mol": 9.2}
{"reaction": "CC(C)CC(=O)OCCO + C -> CCC(C)C + O=COCCO", "type": "exchange of groups with methane", "reaction_enthalpy_kcal_per_mol": 10.9}
{"reaction": "CC(C)CC(=O)OCCO + ClCl -> CC(C)C(Cl)C(=O)OCCO + Cl", "type": "chlorination of a saturated carbon", "reaction_enthalpy_kcal_per_mol": -26.2}
{"reaction": "CC(C)CC(=O)OCCO -> CC(C)CC(=O)OCC=O + [H][H]", "type": "loss of hydrogen from the alcohol", "reaction_enthalpy_kcal_per_mol": 20.0}
{"reaction": "COCCOP(=O)(OC)OC + O -> CO + COCCOP(=O)(O)OC", "type": "hydrolysis of the phosphate", "reaction_enthalpy_kcal_per_mol": 1.0}
{"reaction": "COCCOP(=O)(OC)OC + ClCl -> COCC(Cl)OP(=O)(OC)OC + Cl", "type": "chlorination of a saturated carbon", "reaction_enthalpy_kcal_per_mol": -29.6}
{"reaction": "COCCOP(=O)(OC)OC + C -> CCOP(=O)(OC)OC + COC", "type": "exchange of groups with methane", "reaction_enthalpy_kcal_per_mol": 4.4}
{"reaction": "COCCOP(=O)(OC)OC + O -> COCCO + COP(=O)(O)OC", "type": "hydrolysis of the phosphate", "reaction_enthalpy_kcal_per_mol": 1.1}
{"reaction": "COCCOP(=O)(OC)OC + C -> CCOC + COP(=O)(OC)OC", "type": "exchange of groups with methane", "reaction_enthalpy_kcal_per_mol": 4.6}
{"reaction": "COCCOP(=O)(OC)OC + ClCl -> COCCOP(=O)(OC)OCCl + Cl", "type": "chlorination of a saturated carbon", "reaction_enthalpy_kcal_per_mol": -28.3}
{"reaction": "CCC(N)CCc1ccccc1 + ClCl -> CCC(N)C(Cl)Cc1ccccc1 + Cl", "type": "chlorination of a saturated carbon", "reaction_enthalpy_kcal_per_mol": -32.3}
{"reaction": "CCC(N)CCc1ccccc1 + ClCl -> CCC(N)CCc1cccc(Cl)c1 + Cl", "type": "chlorination of the aromatic ring", "reaction_enthalpy_kcal_per_mol": -29.0}
{"reaction": "CCC(N)CCc1ccccc1 + ClCl -> CCC(N)CC(Cl)c1ccccc1 + Cl", "type": "chlorination of a saturated carbon", "reaction_enthalpy_kcal_per_mol": -29.4}
{"reaction": "CCC(N)CCc1ccccc1 + C -> CCC + NCCCc1ccccc1", "type": "exchange of groups with methane", "reaction_enthalpy_kcal_per_mol": 5.7}
{"reaction": "CCC(N)CCc1ccccc1 + ClCl -> CCC(N)CCc1ccccc1Cl + Cl", "type": "chlorination of the aromatic ring", "reaction_enthalpy_kcal_per_mol": -29.7}
{"reaction": "CCC(N)CCc1ccccc1 + O[N+](=O)[O-] -> CCC(N)CCc1ccc([N+](=O)[O-])cc1 + O", "type": "nitration of the aromatic ring with nitric acid", "reaction_enthalpy_kcal_per_mol": -30.4}
{"reaction": "CCC(N)CCc1ccccc1 + O[N+](=O)[O-] -> CCC(N)CCc1ccccc1[N+](=O)[O-] + O", "type": "nitration of the aromatic ring with nitric acid", "reaction_enthalpy_kcal_per_mol": -28.4}
{"reaction": "CCC(N)CCc1ccccc1 + C -> CC + CC(N)CCc1ccccc1", "type": "exchange of groups with methane", "reaction_enthalpy_kcal_per_mol": 2.5}
{"reaction": "CCc1ccncc1C(C)(C)C + ClCl -> CCc1c(Cl)cncc1C(C)(C)C + Cl", "type": "chlorination of the aromatic ring", "reaction_enthalpy_kcal_per_mol": -28.7}
{"reaction": "CCc1ccncc1C(C)(C)C + C -> CC + Cc1ccncc1C(C)(C)C", "type": "exchange of groups with methane", "reaction_enthalpy_kcal_per_mol": 2.2}
{"reaction": "CCc1ccncc1C(C)(C)C + ClCl -> CC(C)(C)c1cnccc1CCCl + Cl", "type": "chlorination of a saturated carbon", "reaction_enthalpy_kcal_per_mol": -28.7}
{"reaction": "CCc1ccncc1C(C)(C)C + O[N+](=O)[O-] -> CCc1cc([N+](=O)[O-])ncc1C(C)(C)C + O", "type": "nitration of the aromatic ring with nitric acid", "reaction_enthalpy_kcal_per_mol": -30.0}
{"reaction": "CCc1ccncc1C(C)(C)C + ClCl -> CC(Cl)c1ccncc1C(C)(C)C + Cl", "type": "chlorination of a saturated carbon", "reaction_enthalpy_kcal_per_mol": -29.6}
{"reaction": "CCc1ccncc1C(C)(C)C + O[N+](=O)[O-] -> CCc1c([N+](=O)[O-])cncc1C(C)(C)C + O", "type": "nitration of the aromatic ring with nitric acid", "reaction_enthalpy_kcal_per_mol": -25.8}
{"reaction": "CCc1ccncc1C(C)(C)C + ClCl -> CCc1cc(Cl)ncc1C(C)(C)C + Cl", "type": "chlorination of the aromatic ring", "reaction_enthalpy_kcal_per_mol": -31.4}
{"reaction": "N#CCC(CF)N=O + ClCl -> N#CCC(N=O)C(F)Cl + Cl", "type": "chlorination of a saturated carbon", "reaction_enthalpy_kcal_per_mol": -30.0}
{"reaction": "N#CCC(CF)N=O + C -> CC(CC#N)N=O + CF", "type": "exchange of groups with methane", "reaction_enthalpy_kcal_per_mol": 1.2}
{"reaction": "N#CCC(CF)N=O + C -> C#N + CCC(CF)N=O", "type": "exchange of groups with methane", "reaction_enthalpy_kcal_per_mol": 5.8}
{"reaction": "N#CCC(CF)N=O + O -> NC(=O)CC(CF)N=O", "type": "addition of water to the C≡N bond", "reaction_enthalpy_kcal_per_mol": -21.9}
{"reaction": "N#CCC(CF)N=O + ClCl -> N#CC(Cl)C(CF)N=O + Cl", "type": "chlorination of a saturated carbon", "reaction_enthalpy_kcal_per_mol": -23.4}
{"reaction": "CC(C)(C)C1CCN(N)CC1 + ClCl -> CC(C)(C)C1CCN(N)CC1Cl + Cl", "type": "chlorination of a saturated carbon", "reaction_enthalpy_kcal_per_mol": -28.7}
{"reaction": "CC(C)(C)C1CCN(N)CC1 + C -> CC + CC(C)C1CCN(N)CC1", "type": "exchange of groups with methane", "reaction_enthalpy_kcal_per_mol": 3.8}